Conformers (computed, gas phase, atoms numbered as in the SMILES, hydrogens last, machine-learned potential, ±0.1 kcal/mol):

C=C(NO)N[C@H]1NC(Cl)(Cl)[C@@](C(=O)SC)(C(F)(F)F)C(F)(F)[C@H]1S:

conformer: shape | relative energy (kcal/mol)
- 1: C1-C2-N3-O4 10°; C2-N3-O4-H28 -116°; C1-C2-N5-C6 10°; C2-N5-C6-N7 66°; C8-C11-C12-O13 -73°; N5 on C6 axial; Cl9 on C8 axial; Cl10 on C8 equatorial; C12 on C11 axial; C16 on C11 equatorial; F21 on C20 axial; F22 on C20 equatorial; S24 on C23 equatorial | 0.00
- 2: C1-C2-N3-O4 10°; C2-N3-O4-H28 -121°; C1-C2-N5-C6 109°; C2-N5-C6-N7 162°; C8-C11-C12-O13 22°; N5 on C6 equatorial; Cl9 on C8 equatorial; Cl10 on C8 axial; C12 on C11 equatorial; C16 on C11 axial; F21 on C20 equatorial; F22 on C20 axial; S24 on C23 axial | 2.51
- 3: C1-C2-N3-O4 -114°; C2-N3-O4-H28 -129°; C1-C2-N5-C6 59°; C2-N5-C6-N7 73°; C8-C11-C12-O13 -158°; N5 on C6 equatorial; Cl9 on C8 axial; Cl10 on C8 equatorial; C12 on C11 equatorial; C16 on C11 axial; F21 on C20 axial; F22 on C20 equatorial; S24 on C23 axial | 4.42
- 4: C1-C2-N3-O4 5°; C2-N3-O4-H28 -116°; C1-C2-N5-C6 -47°; C2-N5-C6-N7 180°; C8-C11-C12-O13 21°; N5 on C6 equatorial; Cl9 on C8 axial; Cl10 on C8 equatorial; C12 on C11 equatorial; C16 on C11 axial; F21 on C20 axial; F22 on C20 equatorial; S24 on C23 axial | 4.55
- 5: C1-C2-N3-O4 -12°; C2-N3-O4-H28 119°; C1-C2-N5-C6 -112°; C2-N5-C6-N7 157°; C8-C11-C12-O13 20°; N5 on C6 equatorial; Cl9 on C8 equatorial; Cl10 on C8 axial; C12 on C11 equatorial; C16 on C11 axial; F21 on C20 equatorial; F22 on C20 axial; S24 on C23 axial | 6.98

C=C(NO)c1cc(C)nnc1C(C)C:

- 1: C1-C2-N3-O4 15°; C2-N3-O4-H18 -120°; C1-C2-C5-C6 -68°; N10-C11-C12-C13 -68° | 0.00
- 2: C1-C2-N3-O4 128°; C2-N3-O4-H18 123°; C1-C2-C5-C6 -62°; N10-C11-C12-C13 56° | 0.96
- 3: C1-C2-N3-O4 -21°; C2-N3-O4-H18 121°; C1-C2-C5-C6 -96°; N10-C11-C12-C13 -132° | 2.14

C=C(NO)c1ccc(OCC(=O)O)c(OC(F)(F)F)n1:

- 1: C1-C2-N3-O4 22°; C2-N3-O4-H24 -121°; C1-C2-C5-C6 26°; C7-C8-O9-C10 -3°; C8-O9-C10-C11 76° | 0.00
- 2: C1-C2-N3-O4 23°; C2-N3-O4-H24 -122°; C1-C2-C5-C6 24°; C7-C8-O9-C10 156°; C8-O9-C10-C11 -54° | 0.50
- 3: C1-C2-N3-O4 12°; C2-N3-O4-H24 -119°; C1-C2-C5-C6 163°; C7-C8-O9-C10 -112°; C8-O9-C10-C11 78° | 1.30
- 4: C1-C2-N3-O4 -22°; C2-N3-O4-H24 122°; C1-C2-C5-C6 -27°; C7-C8-O9-C10 0°; C8-O9-C10-C11 -180° | 1.41
- 5: C1-C2-N3-O4 21°; C2-N3-O4-H24 -122°; C1-C2-C5-C6 25°; C7-C8-O9-C10 -3°; C8-O9-C10-C11 -74° | 2.21

C=C(NO)c1ccnc(CN)c1:

- 1: C1-C2-N3-O4 15°; C2-N3-O4-H16 -120°; C1-C2-C5-C6 -35°; N8-C9-C10-N11 52°; C9-C10-N11-H21 62° | 0.00
- 2: C1-C2-N3-O4 15°; C2-N3-O4-H16 -119°; C1-C2-C5-C6 -35°; N8-C9-C10-N11 -49°; C9-C10-N11-H21 -63° | 0.04
- 3: C1-C2-N3-O4 15°; C2-N3-O4-H16 -120°; C1-C2-C5-C6 148°; N8-C9-C10-N11 -161°; C9-C10-N11-H21 -169° | 0.34
- 4: C1-C2-N3-O4 -15°; C2-N3-O4-H16 119°; C1-C2-C5-C6 -148°; N8-C9-C10-N11 -165°; C9-C10-N11-H21 74° | 0.35
- 5: C1-C2-N3-O4 16°; C2-N3-O4-H16 -119°; C1-C2-C5-C6 -32°; N8-C9-C10-N11 -157°; C9-C10-N11-H21 -168° | 0.45

C=C(NOCN)C1CCC1:

- 1: C1-C2-N3-O4 17°; C2-N3-O4-C5 -123°; N3-O4-C5-N6 65°; O4-C5-N6-H16 -62°; C1-C2-C7-C8 -12° | 0.00
- 2: C1-C2-N3-O4 16°; C2-N3-O4-C5 -111°; N3-O4-C5-N6 -69°; O4-C5-N6-H16 64°; C1-C2-C7-C8 -119° | 0.23
- 3: C1-C2-N3-O4 -16°; C2-N3-O4-C5 110°; N3-O4-C5-N6 69°; O4-C5-N6-H16 -63°; C1-C2-C7-C8 -114° | 0.59
- 4: C1-C2-N3-O4 -14°; C2-N3-O4-C5 109°; N3-O4-C5-N6 69°; O4-C5-N6-H16 -63°; C1-C2-C7-C8 -123° | 1.20

C=C(NS(=O)(=O)[C@H]1CCC[C@H]2CCCC[C@H]21)c1ccccn1:

- 1: C1-C2-N3-S4 32°; C2-N3-S4-O5 173°; N3-S4-C7-C8 68°; C1-C2-C17-C18 15°; S4 on C7 equatorial; C12 on C11 equatorial; C15 on C16 axial; C10 on C11 axial; C7 on C16 equatorial; hydrogen bond N3-H···N22 2.06 Å | 0.00
- 2: C1-C2-N3-S4 33°; C2-N3-S4-O5 -168°; N3-S4-C7-C8 -46°; C1-C2-C17-C18 1°; S4 on C7 equatorial; C12 on C11 equatorial; C15 on C16 axial; C10 on C11 axial; C7 on C16 equatorial; hydrogen bond N3-H···N22 2.02 Å | 2.25
- 3: C1-C2-N3-S4 30°; C2-N3-S4-O5 -167°; N3-S4-C7-C8 -46°; C1-C2-C17-C18 9°; S4 on C7 equatorial; C12 on C11 equatorial; C15 on C16 axial; C10 on C11 axial; C7 on C16 equatorial; hydrogen bond N3-H···N22 2.04 Å | 2.26
- 4: C1-C2-N3-S4 -51°; C2-N3-S4-O5 42°; N3-S4-C7-C8 72°; C1-C2-C17-C18 -10°; S4 on C7 equatorial; C12 on C11 equatorial; C15 on C16 axial; C10 on C11 axial; C7 on C16 equatorial; hydrogen bond N3-H···N22 2.10 Å | 2.27
- 5: C1-C2-N3-S4 116°; C2-N3-S4-O5 -167°; N3-S4-C7-C8 82°; C1-C2-C17-C18 149°; S4 on C7 equatorial; C12 on C11 equatorial; C15 on C16 axial; C10 on C11 axial; C7 on C16 equatorial | 5.15